## Bond lengths and angles, computed (isolated molecules, atoms numbered as in the SMILES, hydrogens last)

### NC[C@H](CCl)C[C@@H]1CO1

bond,length (Å)
N1-C2,1.461
C2-C3,1.525
C3-C4,1.520
C4-Cl5,1.794
C3-C6,1.526
C6-C7,1.500
C7-C8,1.462
C8-O9,1.432
O9-C7,1.427

angle,value (degrees)
N1-C2-C3,110.6
C2-C3-C4,111.5
C2-C3-C6,110.8
C4-C3-C6,113.4
C3-C4-Cl5,112.3
C3-C6-C7,112.9
C6-C7-C8,122.0
C6-C7-O9,116.1
C8-C7-O9,59.4
C7-C8-O9,59.1
C8-O9-C7,61.5

### NC[C@H](CCl)CCO

bond,length (Å)
N1-C2,1.469
C2-C3,1.529
C3-C4,1.522
C4-Cl5,1.791
C3-C6,1.534
C6-C7,1.525
C7-O8,1.408

angle,value (degrees)
N1-C2-C3,111.4
C2-C3-C4,109.8
C2-C3-C6,114.6
C4-C3-C6,107.9
C3-C4-Cl5,112.4
C3-C6-C7,116.4
C6-C7-O8,114.2

### NC[C@H](CCl)C[N+](=O)[O-]

bond,length (Å)
N1-C2,1.461
C2-C3,1.530
C3-C4,1.520
C4-Cl5,1.784
C3-C6,1.527
C6-N7,1.491
N7=O8,1.219
N7-O9,1.224

angle,value (degrees)
N1-C2-C3,110.6
C2-C3-C4,111.6
C2-C3-C6,111.7
C4-C3-C6,106.8
C3-C4-Cl5,111.2
C3-C6-N7,109.4
C6-N7-O8,117.3
C6-N7-O9,117.5
O8-N7-O9,125.2